**Tautomers, computed (gas phase, 298.15 K, machine-learned potential, ±1.9 kJ/mol)**

| tautomer A | tautomer B | ΔH (A to B) (kJ/mol) | ΔG (A to B) (kJ/mol) |
| --- | --- | --- | --- |
| N#CCOC(=O)C=C(O)O | N#CCOC(=O)CC(=O)O | -28 | -34 |
| N#CCOC(O)=CC(=O)O | N#CCOC(=O)CC(=O)O | -36 | -42 |
| N#COC(=O)C=C(O)O | N#COC(=O)CC(=O)O | -22 | -27 |
| N#COC(O)=CC(=O)O | N#COC(=O)CC(=O)O | -33 | -38 |
| N#Cc1ccc(OC(=O)C=C(O)O)cc1 | N#Cc1ccc(OC(=O)CC(=O)O)cc1 | -31 | -35 |
| N#Cc1ccc(OC(O)=CC(=O)O)cc1 | N#Cc1ccc(OC(=O)CC(=O)O)cc1 | -34 | -38 |
| N=C(O)OC(=O)C=C(O)O | NC(=O)OC(=O)CC(=O)O | -97 | -103 |
| NC(=O)OC(O)=CC(=O)O | NC(=O)OC(=O)CC(=O)O | -27 | -29 |
| N=C(O)OC(=O)CC(=O)O | NC(=O)OC(=O)CC(=O)O | -70 | -71 |
| N=C(O)OC(O)=CC(=O)O | NC(=O)OC(=O)CC(=O)O | -119 | -124 |